# Computed acidities of C1CC2CCC2NCO1 (isolated molecules, 298.15 K, machine-learned potential, ±0.02 eV)

ion formed: atom, deprotonation enthalpy (eV)
C1CC2CCC2[N-]CO1: N, 16.459